## Computed vibrations (gas phase, harmonic)

### O=S(=O)(NB(O)O)[C@@H]1C[C@H](B(O)O)C[C@@H]1C(F)F, C6H13B2F2NO6S

Harmonic vibrations (cm^-1): 14, 35, 54, 73, 79, 84, 98, 120, 181, 183, 208, 228, 245, 280, 283, 294, 342, 358, 370, 418, 467, 485, 510, 514, 537, 551, 569, 599, 611, 632, 658, 691, 696, 710, 735, 738, 780, 833, 890, 934, 973, 992, 994, 1014, 1027, 1045, 1054, 1092, 1093, 1101, 1112, 1124, 1166, 1170, 1192, 1204, 1233, 1260, 1278, 1284, 1293, 1327, 1338, 1349, 1370, 1375, 1401, 1414, 1433, 1448, 1451, 1507, 1514, 1517, 3042, 3063, 3067, 3076, 3082, 3092, 3116, 3127, 3613, 3750, 3752, 3845, 3882
Zero-point energy: 146.9 kcal/mol
Entropy at 298.15 K (vibrations below 60 cm^-1 counted as 60): 572.8 J/(mol K)
Rotational constants (GHz): 0.562, 0.280, 0.212

### O=S(=O)(NC#Cc1nnn[nH]1)[C@@H]1C[C@@H]2CCC[C@@]23CSCC[C@@H]3O1, C14H19N5O3S2

Harmonic vibrations (cm^-1): 14, 19, 31, 48, 53, 90, 99, 109, 127, 142, 156, 198, 214, 224, 231, 262, 285, 298, 313, 325, 336, 382, 408, 416, 424, 438, 442, 467, 479, 491, 509, 560, 576, 604, 618, 635, 657, 694, 712, 729, 740, 741, 772, 786, 805, 836, 861, 868, 889, 911, 917, 945, 976, 1000, 1005, 1020, 1029, 1052, 1058, 1065, 1076, 1090, 1093, 1098, 1112, 1123, 1142, 1161, 1187, 1189, 1202, 1209, 1228, 1237, 1240, 1250, 1266, 1280, 1290, 1292, 1310, 1321, 1324, 1326, 1341, 1349, 1361, 1367, 1374, 1391, 1398, 1404, 1410, 1419, 1455, 1466, 1476, 1486, 1494, 1504, 1512, 1531, 1594, 2335, 2943, 2989, 3025, 3030, 3039, 3045, 3055, 3057, 3067, 3070, 3095, 3098, 3105, 3110, 3113, 3119, 3126, 3565, 3661
Zero-point energy: 214.6 kcal/mol
Entropy at 298.15 K (vibrations below 60 cm^-1 counted as 60): 637.9 J/(mol K)
Rotational constants (GHz): 0.277, 0.151, 0.113